Enthalpies of isomers of C5H9NO4, calculated (gas phase, 298.15 K, machine-learned potential, ±1.9 kJ/mol)

isomer: relative enthalpy (kJ/mol)
CC(C)(C[N+](=O)[O-])C(=O)O: 12
C[C@H](CCC(=O)O)[N+](=O)[O-]: 0
C[C@H](CC[N+](=O)[O-])C(=O)O: 11